Electron affinities of radicals, computed (isolated molecules, 298.15 K, from a machine-learned potential, ±0.5 kcal/mol):

| radical | anion | electron affinity (kcal/mol) |
| --- | --- | --- |
| c1nncc2c1C[N]2 | c1nncc2c1C[N-]2 | 56.9 |